**Bonds broken and formed (computed, gas phase, 298.15 K, bond dissociation enthalpies in kJ/mol, machine-learned potential, ±2 kJ/mol)**

CN(C)c1cccnn1 + OO -> CN(C)c1nnccc1O + O: ΔH -287.7 kJ/mol
  broken: C-H in CN(C)c1cccnn1 455.0, O-O in OO 209.5
  formed: C-O in CN(C)c1nnccc1O 455.8, H-O in O 496.4